## Calculated conformers of O=C(CCc1ccccc1)Nc1cccc(F)c1 (isolated molecules, atoms numbered as in the SMILES, hydrogens last, machine-learned potential, ±0.004 eV)

conformer: shape | relative energy (eV)
1: O1-C2-C3-C4 -86°; C2-C3-C4-C5 -62°; C3-C4-C5-C6 99°; O1-C2-N11-C12 11°; C2-N11-C12-C13 157° | 0.000
2: O1-C2-C3-C4 90°; C2-C3-C4-C5 64°; C3-C4-C5-C6 -102°; O1-C2-N11-C12 -10°; C2-N11-C12-C13 -156° | 0.001
3: O1-C2-C3-C4 85°; C2-C3-C4-C5 62°; C3-C4-C5-C6 -98°; O1-C2-N11-C12 -12°; C2-N11-C12-C13 25° | 0.005
4: O1-C2-C3-C4 1°; C2-C3-C4-C5 180°; C3-C4-C5-C6 -89°; O1-C2-N11-C12 0°; C2-N11-C12-C13 179° | 0.083
5: O1-C2-C3-C4 32°; C2-C3-C4-C5 -175°; C3-C4-C5-C6 85°; O1-C2-N11-C12 3°; C2-N11-C12-C13 -180° | 0.083